Bond dissociation enthalpy by substituent (computed, gas phase, 298.15 K, machine-learned potential, ±2 kJ/mol)

substituent	molecule	product	bond dissociation enthalpy (kJ/mol)
benzyl	C=CCC#CCCc1ccccc1	C=C[CH]C#CCCc1ccccc1 + [H]	327.4
tert-butyl	C=CCC#CCC(C)(C)C	C=C[CH]C#CCC(C)(C)C + [H]	327.5
methyl	C=CCC#CCC	C=C[CH]C#CCC + [H]	328.1
amino	C=CCC#CCN	C=C[CH]C#CCN + [H]	328.3
fluoro	C=CCC#CCF	C=C[CH]C#CCF + [H]	329.2
vinyl	C=CCC#CCC=C	C=C[CH]C#CCC=C + [H]	329.6
carbamoyl	C=CCC#CCC(N)=O	C=C[CH]C#CCC(N)=O + [H]	329.8
methoxycarbonyl	C=CCC#CCC(=O)OC	C=C[CH]C#CCC(=O)OC + [H]	330.1
bromo	C=CCC#CCBr	C=C[CH]C#CCBr + [H]	330.2
carboxy	C=CCC#CCC(=O)O	C=C[CH]C#CCC(=O)O + [H]	330.3
trifluoromethyl	C=CCC#CCC(F)(F)F	C=C[CH]C#CCC(F)(F)F + [H]	330.8
cyano	C=CCC#CCC#N	C=C[CH]C#CCC#N + [H]	330.9

substituent	molecule	product	bond dissociation enthalpy (kJ/mol)
vinyl	C=CCC(C)N[N+](=O)[O-]	C=C[CH]C(C)N[N+](=O)[O-] + [H]	365.6
formyl	CC(CC=O)N[N+](=O)[O-]	CC([CH]C=O)N[N+](=O)[O-] + [H]	388.2
mercapto	CC(CS)N[N+](=O)[O-]	CC([CH]S)N[N+](=O)[O-] + [H]	399.1
carbamoyl	CC(CC(N)=O)N[N+](=O)[O-]	CC([CH]C(N)=O)N[N+](=O)[O-] + [H]	402.9
methoxy	COCC(C)N[N+](=O)[O-]	CO[CH]C(C)N[N+](=O)[O-] + [H]	403.8
acetoxy	CC(=O)OCC(C)N[N+](=O)[O-]	CC(=O)O[CH]C(C)N[N+](=O)[O-] + [H]	417.4
fluoro	CC(CF)N[N+](=O)[O-]	CC([CH]F)N[N+](=O)[O-] + [H]	421.6
H	CC(C)N[N+](=O)[O-]	[CH2]C(C)N[N+](=O)[O-] + [H]	428.9

substituent	molecule	product	bond dissociation enthalpy (kJ/mol)
carbamoyl	CC(=O)OCOC(=O)c1cccc(C(N)=O)c1	CC(=O)OCOC(=O)c1[c]c(C(N)=O)ccc1 + [H]	468.3
methylthio	CSc1cccc(C(=O)OCOC(C)=O)c1	CSc1[c]c(C(=O)OCOC(C)=O)ccc1 + [H]	474.1
dimethylamino	CC(=O)OCOC(=O)c1cccc(N(C)C)c1	CC(=O)OCOC(=O)c1[c]c(N(C)C)ccc1 + [H]	474.3
methoxy	COc1cccc(C(=O)OCOC(C)=O)c1	COc1[c]c(C(=O)OCOC(C)=O)ccc1 + [H]	476.4
cyclopropyl	CC(=O)OCOC(=O)c1cccc(C2CC2)c1	CC(=O)OCOC(=O)c1[c]c(C2CC2)ccc1 + [H]	477.0
mercapto	CC(=O)OCOC(=O)c1cccc(S)c1	CC(=O)OCOC(=O)c1[c]c(S)ccc1 + [H]	477.4
vinyl	C=Cc1cccc(C(=O)OCOC(C)=O)c1	C=Cc1[c]c(C(=O)OCOC(C)=O)ccc1 + [H]	478.1
acetoxy	CC(=O)OCOC(=O)c1cccc(OC(C)=O)c1	CC(=O)OCOC(=O)c1[c]c(OC(C)=O)ccc1 + [H]	479.3
hydroxy	CC(=O)OCOC(=O)c1cccc(O)c1	CC(=O)OCOC(=O)c1[c]c(O)ccc1 + [H]	480.1
formyl	CC(=O)OCOC(=O)c1cccc(C=O)c1	CC(=O)OCOC(=O)c1[c]c(C=O)ccc1 + [H]	480.2
chloro	CC(=O)OCOC(=O)c1cccc(Cl)c1	CC(=O)OCOC(=O)c1[c]c(Cl)ccc1 + [H]	484.8
cyano	CC(=O)OCOC(=O)c1cccc(C#N)c1	CC(=O)OCOC(=O)c1[c]c(C#N)ccc1 + [H]	485.2